Distorted molecules, calculated positions (pm) and forces (nN, ±0.014). Atoms in the order of the SMILES, hydrogens last

## O=C1N[C@H](c2ccncc2)[C@@H]1OC(F)(F)F

Energy above the relaxed shape: 64 zJ

atom x y z Fx Fy Fz
O1 -142.0 -342.3 67.0 0.012 0.016 -0.040
C2 -129.1 -234.2 17.3 0.039 -0.032 0.145
N3 -95.2 -190.6 -107.8 0.013 0.023 -0.039
C4 -96.5 -47.3 -78.1 -0.053 -0.002 -0.009
C5 35.6 22.7 -86.9 -0.012 0.003 -0.024
C6 154.8 -39.9 -51.9 0.006 0.005 0.017
C7 273.1 32.4 -60.0 0.001 -0.057 0.003
N8 280.1 159.6 -100.2 0.042 0.041 0.003
C9 165.3 218.6 -133.7 -0.040 0.032 -0.028
C10 41.8 155.1 -128.8 0.026 -0.031 0.022
C11 -145.7 -88.3 65.1 -0.021 0.653 0.520
O12 -62.3 -56.2 173.9 1.235 0.477 1.382
C13 -90.6 56.0 249.5 -9.202 -2.692 -9.113
F14 -4.9 79.1 331.8 5.416 1.442 5.213
F15 -214.7 38.6 305.2 1.535 0.341 0.632
F16 -111.3 160.6 162.7 1.012 -0.228 1.293
H17 -76.9 -241.0 -193.0 -0.010 -0.005 0.002
H18 -172.2 7.6 -134.3 0.025 -0.013 0.018
H19 156.2 -142.7 -18.5 -0.009 0.008 -0.007
H20 367.0 -14.0 -33.0 -0.005 0.001 -0.001
H21 172.4 321.5 -166.5 0.002 -0.012 0.011
H22 -47.9 208.4 -157.4 -0.003 0.008 0.009
H23 -249.3 -61.5 85.0 -0.012 0.021 -0.007

Bond to hydrogen, length, relaxed length, force on H away from its neighbour:
N3–H17 100.7 100.7 -0.001
C4–H18 109.1 109.1 -0.033
C6–H19 108.1 108.1 -0.010
C7–H20 108.2 108.2 -0.005
C9–H21 108.2 108.2 -0.015
C10–H22 108.2 108.2 0.004
C11–H23 108.8 108.8 0.015

## N#C[C@](N)(CBr)OC(F)(F)F

Energy above the relaxed shape: 30 zJ

atom x y z Fx Fy Fz
N1 -18.6 -6.9 -272.5 0.003 0.001 0.015
C2 4.6 -10.7 -159.4 -0.002 -0.010 -0.030
C3 37.1 -21.7 -15.3 -0.082 0.233 -0.008
N4 150.6 57.9 12.5 -0.547 4.786 -1.294
C5 65.0 -169.1 12.1 0.052 -0.032 0.045
Br6 116.3 -199.3 195.8 0.003 0.005 -0.004
O7 -80.8 7.3 65.3 -0.046 -0.011 -0.002
C8 -157.6 114.2 36.2 0.048 -0.041 0.017
F9 -224.9 146.8 144.8 -0.014 0.007 0.010
F10 -85.9 220.5 -2.7 -0.041 0.050 0.003
F11 -244.7 88.8 -60.8 -0.031 -0.012 -0.024
H12 179.5 46.4 108.7 -0.035 0.161 0.063
H13 134.1 165.1 -10.5 0.706 -5.143 1.227
H14 147.5 -202.0 -49.9 -0.002 -0.003 -0.007
H15 -24.1 -228.0 -6.3 -0.013 0.008 -0.010

Bond to hydrogen, length, relaxed length, force on H away from its neighbour:
N4–H12 101.1 101.1 0.032
N4–H13 110.9 100.9 -5.332
C5–H14 108.3 108.3 0.003
C5–H15 108.4 108.4 0.008